Calculated tautomeric equilibria (isolated molecules, 298.15 K, machine-learned potential, ±1.5 kJ/mol)

tautomer A: tautomer B, ΔH (A to B) (kJ/mol), ΔG (A to B) (kJ/mol), B at equilibrium (%)
CC(O)=CBCCCl: CC(=O)CBCCCl, -6.4, -9.0, 97
C=C(O)CBCCCl: CC(=O)CBCCCl, -50.3, -52.3, >99